# Computed reaction thermochemistry (isolated molecules, 298.15 K, from a machine-learned potential, ±0.7 kcal/mol)

reaction	reaction enthalpy (kcal/mol)	Gibbs energy of reaction (kcal/mol)	log10 K
COC(=O)C1CCCCC1S + C ⇌ CC1CCCCC1S + COC=O	9.7	7.4	-5.5
COC(=O)C1CCCCC1S + ClCl ⇌ COC(=O)C1CC(Cl)CCC1S + Cl	-31.2	-30.6	22.4
COC(=O)C1CCCCC1S + O ⇌ CO + O=C(O)C1CCCCC1S	5.1	3.9	-2.9
COC(=O)C1CCCCC1S + ClCl ⇌ COC(=O)C1CCCC(Cl)C1S + Cl	-30.7	-29.9	21.9